**Computed isomers (gas phase, 298.15 K, from a machine-learned potential, ±1 kJ/mol)**

C9H16F2N4O

{"isomer": "NN[C@H]1CC[C@]2(C(N)=O)[C@@H](C(F)F)CN[C@H]12", "enthalpy_above_the_lowest_of_these_kj_per_mol": 0}
{"isomer": "NN[C@H]1CC[C@]2(C(N)=O)[C@H]1NC[C@@H]2C(F)F", "enthalpy_above_the_lowest_of_these_kj_per_mol": 5}
{"isomer": "NN[C@H]1CC[C@@]2(C(N)=O)[C@H](C(F)F)CN[C@H]12", "enthalpy_above_the_lowest_of_these_kj_per_mol": 38}
{"isomer": "NN[C@H]1CC[C@]2(C(N)=O)[C@H](C(F)F)CN[C@@H]12", "enthalpy_above_the_lowest_of_these_kj_per_mol": 50}

C6H10N2Si

{"isomer": "C=C[C@H]([SiH3])N/C=C\\C#N", "enthalpy_above_the_lowest_of_these_kj_per_mol": 0}
{"isomer": "C=C[C@H]([SiH3])N/C=C/C#N", "enthalpy_above_the_lowest_of_these_kj_per_mol": 5}

C12H12N2O

{"isomer": "N#CC[C@H]1CC[C@H](c2ccncc2)C1=O", "enthalpy_above_the_lowest_of_these_kj_per_mol": 0}
{"isomer": "N#CC[C@H]1CC[C@@H](c2ccncc2)C1=O", "enthalpy_above_the_lowest_of_these_kj_per_mol": 1}